Isomers of C10H13NS (calculated, gas phase, 298.15 K, machine-learned potential, ±0.2 kcal/mol)

isomer                 enthalpy above the lowest of these (kcal/mol)
CC(C)/N=C/C=C/c1cccs1  0.0
CC(C)/N=C/C=C\c1cccs1  3.5
CC(C)/N=C\C=C\c1cccs1  3.6
CC(C)/N=C\C=C/c1cccs1  7.1